Electron affinities of radicals, calculated (isolated molecules, 298.15 K, from a machine-learned potential, ±0.02 eV)

radical,anion,electron affinity (eV)
CC(C)c1ccnc([O])n1,CC(C)c1ccnc([O-])n1,3.216
[CH2]S(=O)(=O)c1nccc(C(C)C)n1,[CH2-]S(=O)(=O)c1nccc(C(C)C)n1,2.388
CC(C)c1ccnc([S])n1,CC(C)c1ccnc([S-])n1,2.744
CC(C)c1nccc(C([NH])=O)n1,CC(C)c1nccc(C([NH-])=O)n1,3.248